Bonds broken and formed, calculated (isolated molecules, 298.15 K, bond dissociation enthalpies in kJ/mol, ±2 kJ/mol):

N#CCC=NC[N+](=O)[O-] + Br → N#CCBr + C=NC[N+](=O)[O-]
Broken: C-C in N#CCC=NC[N+](=O)[O-] 345.6, Br-H in Br 364.7
Formed: C-Br in N#CCBr 242.7, C-H in C=NC[N+](=O)[O-] 411.8
ΔH = 710.3 - 654.5 = 55.8 kJ/mol